Bond dissociation enthalpy by substituent, calculated (isolated molecules, 298.15 K, ±2 kJ/mol):

{"substituent": "H", "molecule": "C[Si](C)(C)Cc1ccccc1", "product": "C[Si](C)(C)Cc1[c]cccc1 + [H]", "bond_dissociation_enthalpy_kj_per_mol": 471}
{"substituent": "methoxymethyl", "molecule": "COCc1cccc(C[Si](C)(C)C)c1", "product": "COCc1[c]c(C[Si](C)(C)C)ccc1 + [H]", "bond_dissociation_enthalpy_kj_per_mol": 472}
{"substituent": "phenoxy", "molecule": "C[Si](C)(C)Cc1cccc(Oc2ccccc2)c1", "product": "C[Si](C)(C)Cc1[c]c(Oc2ccccc2)ccc1 + [H]", "bond_dissociation_enthalpy_kj_per_mol": 474}
{"substituent": "oxiranyl", "molecule": "C[Si](C)(C)Cc1cccc(C2CO2)c1", "product": "C[Si](C)(C)Cc1[c]c(C2CO2)ccc1 + [H]", "bond_dissociation_enthalpy_kj_per_mol": 475}
{"substituent": "methylsulfonyl", "molecule": "C[Si](C)(C)Cc1cccc(S(C)(=O)=O)c1", "product": "C[Si](C)(C)Cc1[c]c(S(C)(=O)=O)ccc1 + [H]", "bond_dissociation_enthalpy_kj_per_mol": 477}
{"substituent": "cyano", "molecule": "C[Si](C)(C)Cc1cccc(C#N)c1", "product": "C[Si](C)(C)Cc1[c]c(C#N)ccc1 + [H]", "bond_dissociation_enthalpy_kj_per_mol": 478}

{"substituent": "tert-butyl", "molecule": "CC(C)(C)c1cccnc1Cl", "product": "CC(C)(C)c1cc[c]nc1Cl + [H]", "bond_dissociation_enthalpy_kj_per_mol": 454}
{"substituent": "vinyl", "molecule": "C=Cc1cccnc1Cl", "product": "C=Cc1cc[c]nc1Cl + [H]", "bond_dissociation_enthalpy_kj_per_mol": 454}
{"substituent": "4-cyanophenyl", "molecule": "N#Cc1ccc(-c2cccnc2Cl)cc1", "product": "N#Cc1ccc(-c2cc[c]nc2Cl)cc1 + [H]", "bond_dissociation_enthalpy_kj_per_mol": 454}
{"substituent": "aminomethyl", "molecule": "NCc1cccnc1Cl", "product": "NCc1cc[c]nc1Cl + [H]", "bond_dissociation_enthalpy_kj_per_mol": 454}
{"substituent": "4-nitrophenyl", "molecule": "O=[N+]([O-])c1ccc(-c2cccnc2Cl)cc1", "product": "O=[N+]([O-])c1ccc(-c2cc[c]nc2Cl)cc1 + [H]", "bond_dissociation_enthalpy_kj_per_mol": 454}
{"substituent": "2-oxopropyl", "molecule": "CC(=O)Cc1cccnc1Cl", "product": "CC(=O)Cc1cc[c]nc1Cl + [H]", "bond_dissociation_enthalpy_kj_per_mol": 455}
{"substituent": "carbamoyl", "molecule": "NC(=O)c1cccnc1Cl", "product": "NC(=O)c1cc[c]nc1Cl + [H]", "bond_dissociation_enthalpy_kj_per_mol": 455}
{"substituent": "dimethylamino", "molecule": "CN(C)c1cccnc1Cl", "product": "CN(C)c1cc[c]nc1Cl + [H]", "bond_dissociation_enthalpy_kj_per_mol": 456}
{"substituent": "mercapto", "molecule": "Sc1cccnc1Cl", "product": "Sc1cc[c]nc1Cl + [H]", "bond_dissociation_enthalpy_kj_per_mol": 456}
{"substituent": "amino", "molecule": "Nc1cccnc1Cl", "product": "Nc1cc[c]nc1Cl + [H]", "bond_dissociation_enthalpy_kj_per_mol": 458}
{"substituent": "methoxy", "molecule": "COc1cccnc1Cl", "product": "COc1cc[c]nc1Cl + [H]", "bond_dissociation_enthalpy_kj_per_mol": 458}
{"substituent": "hydroxy", "molecule": "Oc1cccnc1Cl", "product": "Oc1cc[c]nc1Cl + [H]", "bond_dissociation_enthalpy_kj_per_mol": 459}

{"substituent": "amino", "molecule": "CC(=O)OCC(=O)N(C)CN", "product": "[CH2]N(CN)C(=O)COC(C)=O + [H]", "bond_dissociation_enthalpy_kj_per_mol": 385}
{"substituent": "H", "molecule": "CC(=O)OCC(=O)N(C)C", "product": "[CH2]N(C)C(=O)COC(C)=O + [H]", "bond_dissociation_enthalpy_kj_per_mol": 387}
{"substituent": "ethyl", "molecule": "CCCN(C)C(=O)COC(C)=O", "product": "[CH2]N(CCC)C(=O)COC(C)=O + [H]", "bond_dissociation_enthalpy_kj_per_mol": 389}
{"substituent": "dimethylamino", "molecule": "CC(=O)OCC(=O)N(C)CN(C)C", "product": "[CH2]N(CN(C)C)C(=O)COC(C)=O + [H]", "bond_dissociation_enthalpy_kj_per_mol": 389}
{"substituent": "ethynyl", "molecule": "C#CCN(C)C(=O)COC(C)=O", "product": "C#CCN([CH2])C(=O)COC(C)=O + [H]", "bond_dissociation_enthalpy_kj_per_mol": 391}
{"substituent": "trifluoromethyl", "molecule": "CC(=O)OCC(=O)N(C)CC(F)(F)F", "product": "[CH2]N(CC(F)(F)F)C(=O)COC(C)=O + [H]", "bond_dissociation_enthalpy_kj_per_mol": 392}
{"substituent": "phenyl", "molecule": "CC(=O)OCC(=O)N(C)Cc1ccccc1", "product": "[CH2]N(Cc1ccccc1)C(=O)COC(C)=O + [H]", "bond_dissociation_enthalpy_kj_per_mol": 392}
{"substituent": "chloro", "molecule": "CC(=O)OCC(=O)N(C)CCl", "product": "[CH2]N(CCl)C(=O)COC(C)=O + [H]", "bond_dissociation_enthalpy_kj_per_mol": 396}
{"substituent": "methylsulfonyl", "molecule": "CC(=O)OCC(=O)N(C)CS(C)(=O)=O", "product": "[CH2]N(CS(C)(=O)=O)C(=O)COC(C)=O + [H]", "bond_dissociation_enthalpy_kj_per_mol": 397}
{"substituent": "hydroxy", "molecule": "CC(=O)OCC(=O)N(C)CO", "product": "[CH2]N(CO)C(=O)COC(C)=O + [H]", "bond_dissociation_enthalpy_kj_per_mol": 398}
{"substituent": "methoxy", "molecule": "COCN(C)C(=O)COC(C)=O", "product": "[CH2]N(COC)C(=O)COC(C)=O + [H]", "bond_dissociation_enthalpy_kj_per_mol": 398}
{"substituent": "methoxymethyl", "molecule": "COCCN(C)C(=O)COC(C)=O", "product": "[CH2]N(CCOC)C(=O)COC(C)=O + [H]", "bond_dissociation_enthalpy_kj_per_mol": 403}